Effects of one substituent, computed (isolated molecules):

Length of the C-O bond:

{"substituent": "2-hydroxyethyl", "molecule": "O=C(O)C(=O)CCCO", "length_of_the_c_o_bond_angstrom": 1.330}
{"substituent": "cyanomethyl", "molecule": "N#CCCC(=O)C(=O)O", "length_of_the_c_o_bond_angstrom": 1.329}
{"substituent": "carbamoyl", "molecule": "NC(=O)CC(=O)C(=O)O", "length_of_the_c_o_bond_angstrom": 1.327}
{"substituent": "4-fluorophenyl", "molecule": "O=C(O)C(=O)Cc1ccc(F)cc1", "length_of_the_c_o_bond_angstrom": 1.329}
{"substituent": "4-pyridyl", "molecule": "O=C(O)C(=O)Cc1ccncc1", "length_of_the_c_o_bond_angstrom": 1.328}
{"substituent": "fluoromethyl", "molecule": "O=C(O)C(=O)CCF", "length_of_the_c_o_bond_angstrom": 1.330}
{"substituent": "phenyl", "molecule": "O=C(O)C(=O)Cc1ccccc1", "length_of_the_c_o_bond_angstrom": 1.330}
{"substituent": "carboxymethyl", "molecule": "O=C(O)CCC(=O)C(=O)O", "length_of_the_c_o_bond_angstrom": 1.330}
{"substituent": "4-aminophenyl", "molecule": "Nc1ccc(CC(=O)C(=O)O)cc1", "length_of_the_c_o_bond_angstrom": 1.330}
{"substituent": "benzyl", "molecule": "O=C(O)C(=O)CCc1ccccc1", "length_of_the_c_o_bond_angstrom": 1.331}
{"substituent": "amino", "molecule": "NCC(=O)C(=O)O", "length_of_the_c_o_bond_angstrom": 1.331}
{"substituent": "cyclobutyl", "molecule": "O=C(O)C(=O)CC1CCC1", "length_of_the_c_o_bond_angstrom": 1.331}
{"substituent": "dimethylphosphino", "molecule": "CP(C)CC(=O)C(=O)O", "length_of_the_c_o_bond_angstrom": 1.330}
{"substituent": "2-thienyl", "molecule": "O=C(O)C(=O)Cc1cccs1", "length_of_the_c_o_bond_angstrom": 1.329}
{"substituent": "cyclopropyl", "molecule": "O=C(O)C(=O)CC1CC1", "length_of_the_c_o_bond_angstrom": 1.330}
{"substituent": "silyl", "molecule": "O=C(O)C(=O)C[SiH3]", "length_of_the_c_o_bond_angstrom": 1.329}
{"substituent": "4-methylphenyl", "molecule": "Cc1ccc(CC(=O)C(=O)O)cc1", "length_of_the_c_o_bond_angstrom": 1.330}
{"substituent": "acetyl", "molecule": "CC(=O)CC(=O)C(=O)O", "length_of_the_c_o_bond_angstrom": 1.328}
{"substituent": "trifluoromethoxy", "molecule": "O=C(O)C(=O)COC(F)(F)F", "length_of_the_c_o_bond_angstrom": 1.327}
{"substituent": "hydroxy", "molecule": "O=C(O)C(=O)CO", "length_of_the_c_o_bond_angstrom": 1.330}

Length of the C=O bond:

{"substituent": "cyclobutyl", "molecule": "O=CNC(=O)NC1CCC1", "length_of_the_c_o_bond_angstrom": 1.215}
{"substituent": "dimethylphosphino", "molecule": "CP(C)NC(=O)NC=O", "length_of_the_c_o_bond_angstrom": 1.213}
{"substituent": "H", "molecule": "NC(=O)NC=O", "length_of_the_c_o_bond_angstrom": 1.211}
{"substituent": "ethyl", "molecule": "CCNC(=O)NC=O", "length_of_the_c_o_bond_angstrom": 1.215}
{"substituent": "2-oxopropyl", "molecule": "CC(=O)CNC(=O)NC=O", "length_of_the_c_o_bond_angstrom": 1.214}
{"substituent": "4-(trifluoromethyl)phenyl", "molecule": "O=CNC(=O)Nc1ccc(C(F)(F)F)cc1", "length_of_the_c_o_bond_angstrom": 1.211}

Length of the C=S bond:

{"substituent": "methylthio", "molecule": "CSCC(=S)Oc1ccccc1", "length_of_the_c_s_bond_angstrom": 1.626}
{"substituent": "H", "molecule": "CC(=S)Oc1ccccc1", "length_of_the_c_s_bond_angstrom": 1.624}
{"substituent": "2-thienyl", "molecule": "S=C(Cc1cccs1)Oc1ccccc1", "length_of_the_c_s_bond_angstrom": 1.621}
{"substituent": "carbamoyl", "molecule": "NC(=O)CC(=S)Oc1ccccc1", "length_of_the_c_s_bond_angstrom": 1.629}
{"substituent": "methoxymethyl", "molecule": "COCCC(=S)Oc1ccccc1", "length_of_the_c_s_bond_angstrom": 1.625}
{"substituent": "aminomethyl", "molecule": "NCCC(=S)Oc1ccccc1", "length_of_the_c_s_bond_angstrom": 1.623}